Proton affinities of C=CCC=CB(O)O (calculated, gas phase, 298.15 K, machine-learned potential, ±1.9 kJ/mol)

{"ion_formed": "C=CCC=CB(O)[OH2+]", "atom": "O", "proton_affinity_kj_per_mol": 803.7}